Molecules in contact (computed, isolated molecules, best geometry found, against the relaxed molecules far apart, ±0.4 kJ/mol)

pair                                    interaction energy (kJ/mol)  closest contact
CC=C=CC#N with water (O)                -20.5                        N···H 2.07 Å
ClC1=NOCC1 with acetamide (CC(N)=O)     -38.3                        N···H 2.16 Å
OC=O with N-methylacetamide (CNC(C)=O)  -62.3                        H···O 1.62 Å